Enthalpies of isomers of C6H11N3O2, calculated (isolated molecules, 298.15 K, machine-learned potential, ±0.009 eV)

isomer	relative enthalpy (eV)
CC(=O)NC/N=C\CC(N)=O	0.081
CC(=O)NC/N=C/CC(N)=O	0.000